Computed conformers (isolated molecules, atoms numbered as in the SMILES, hydrogens last, ±0.4 kJ/mol)

C=CCNCCc1ccccc1:

conformer: shape, energy above the lowest (kJ/mol)
1: C1-C2-C3-N4 -7°; C2-C3-N4-C5 -180°; C3-N4-C5-C6 176°; N4-C5-C6-C7 -63°; C5-C6-C7-C8 98°, 0.0
2: C1-C2-C3-N4 11°; C2-C3-N4-C5 81°; C3-N4-C5-C6 177°; N4-C5-C6-C7 -62°; C5-C6-C7-C8 99°, 1.5
3: C1-C2-C3-N4 -128°; C2-C3-N4-C5 68°; C3-N4-C5-C6 63°; N4-C5-C6-C7 57°; C5-C6-C7-C8 -105°, 2.5
4: C1-C2-C3-N4 -125°; C2-C3-N4-C5 75°; C3-N4-C5-C6 179°; N4-C5-C6-C7 180°; C5-C6-C7-C8 -86°, 3.8
5: C1-C2-C3-N4 -6°; C2-C3-N4-C5 175°; C3-N4-C5-C6 64°; N4-C5-C6-C7 59°; C5-C6-C7-C8 77°, 3.9

O=C(O)c1cccc2cc(C(F)(F)F)[nH]c12:

1: O1-C2-O3-H17 0°; O1-C2-C4-C5 -180°; C9-C10-C11-F12 0°; hydrogen bond N15-H···O1 2.17 Å, 0.0
2: O1-C2-O3-H17 0°; O1-C2-C4-C5 0°; C9-C10-C11-F12 -60°, 11.2
3: O1-C2-O3-H17 -179°; O1-C2-C4-C5 -178°; C9-C10-C11-F12 -120°; hydrogen bond N15-H···O1 2.10 Å, 23.0

C#C[C@H]1CO[C@H](OS(=O)(=O)O)C1:

1: O5-C6-O7-S8 64°; C6-O7-S8-O9 173°; O7-S8-O11-H18 56°; hydrogen bond O11-H···O5 1.98 Å, 0.0
2: O5-C6-O7-S8 66°; C6-O7-S8-O9 174°; O7-S8-O11-H18 56°; hydrogen bond O11-H···O5 1.99 Å, 4.7
3: O5-C6-O7-S8 -38°; C6-O7-S8-O9 -42°; O7-S8-O11-H18 -55°; hydrogen bond O11-H···O5 1.92 Å, 10.3
4: O5-C6-O7-S8 146°; C6-O7-S8-O9 174°; O7-S8-O11-H18 -79°, 12.0